Enthalpies of isomers, calculated (isolated molecules, 298.15 K):

**C14H18FN3O2S2 (±0.014 eV)**

| isomer | enthalpy above the lowest of these (eV) |
| --- | --- |
| O=C(c1nnsn1)[C@@]12C[C@@H](CO)[C@]13CCC[C@@H](F)C[C@H]3CS2 | 1.897 |
| O=C(c1nnsn1)[C@@]12C[C@H](CO)[C@@]13CCC[C@@H](F)C[C@@H]3CS2 | 0.197 |
| O=C(c1nnsn1)[C@@]12C[C@@H](CO)[C@@]13CCC[C@H](F)C[C@H]3CS2 | 0.118 |
| O=C(c1nnsn1)[C@@]12C[C@@H](CO)[C@@]13CCC[C@@H](F)C[C@@H]3CS2 | 0.000 |

**C9H18N2 (±0.009 eV)**

| isomer | enthalpy above the lowest of these (eV) |
| --- | --- |
| C1CCN[C@@H]2CCN[C@H]2CC1 | 0.040 |
| C1CCN[C@@H]2CCN[C@@H]2CC1 | 0.000 |

**C7H11BF3NO3 (±0.03 eV)**

| isomer | enthalpy above the lowest of these (eV) |
| --- | --- |
| O/N=C/[C@@H]1C[C@@H](C(F)(F)F)[C@H](B(O)O)C1 | 0.488 |
| OB(O)[C@@]12NC[C@@H]1[C@@H](C(F)(F)F)CCO2 | 0.000 |

**C4H6BrNO (±0.007 eV)**

| isomer | enthalpy above the lowest of these (eV) |
| --- | --- |
| C/C=N\C(=O)CBr | 0.032 |
| C/C=N/C(=O)CBr | 0.000 |

**C11H14O (±0.02 eV)**

| isomer | enthalpy above the lowest of these (eV) |
| --- | --- |
| CO/C=C/CCc1ccccc1 | 1.288 |
| Oc1cccc(CC2CCC2)c1 | 0.989 |
| C/C=C/[C@@H](O)Cc1ccccc1 | 0.826 |
| Oc1ccc2c(c1)CCCCC2 | 0.000 |

**C8H15N3OSi (±0.02 eV)**

| isomer | enthalpy above the lowest of these (eV) |
| --- | --- |
| C[Si](C)(C)c1nnncc1CCO | 2.137 |
| C[Si](C)(C)[C@@H](O)Cc1ccnnn1 | 2.093 |
| Cc1nnnc([Si](C)(C)CO)c1C | 2.077 |
| C[Si](C)(C)Cc1cnc(NO)nc1 | 1.339 |
| C[Si](C)(C)c1cc(O)cnc1NN | 0.858 |
| C[Si](C)(C)[C@@H](CO)c1ncncn1 | 0.000 |

**C6H6ClFN6O4S (±0.013 eV)**

| isomer | enthalpy above the lowest of these (eV) |
| --- | --- |
| N[C@@](F)(Cl)n1c(S/C=N/O/C=N/O)nnc1C(=O)O | 0.248 |
| N[C@@](F)(Cl)n1c(S/C=N\O/C=N/O)nnc1C(=O)O | 0.215 |
| N[C@@](F)(Cl)n1c(S/C=N/O/C=N\O)nnc1C(=O)O | 0.153 |
| N[C@@](F)(Cl)n1c(S/C=N\O/C=N\O)nnc1C(=O)O | 0.000 |

**C11H14N2O (±0.01 eV)**

| isomer | enthalpy above the lowest of these (eV) |
| --- | --- |
| NC[C@@H](C=O)/C=C\c1ccc(N)cc1 | 0.088 |
| NC[C@@H](C=O)/C=C/c1ccc(N)cc1 | 0.000 |